Computed reaction enthalpies from bond strengths (isolated molecules, 298.15 K, bond dissociation enthalpies in kJ/mol, ±2 kJ/mol)

NCC1CCC(C(=O)O)CC1 + [H][H] → CN + O=C(O)C1CCCCC1; broken C-C in NCC1CCC(C(=O)O)CC1 342, H-H in [H][H] 435; formed C-H in CN 388, C-H in O=C(O)C1CCCCC1 415; ΔH 777 - 803 = -26 kJ/mol